Bond dissociation enthalpies, calculated (gas phase, 298.15 K, ±2 kJ/mol)

CS(=O)(=O)C1CNCO1:

bond	radicals formed	bond dissociation enthalpy (kJ/mol)
C-H	[CH2]S(=O)(=O)C1CNCO1 + [H]	438.1
C-H	CS(=O)(=O)C1CN[CH]O1 + [H]	407.9
C-H	CS(=O)(=O)[C]1CNCO1 + [H]	406.5
C-H	CS(=O)(=O)C1[CH]NCO1 + [H]	399.8
N-H	CS(=O)(=O)C1C[N]CO1 + [H]	399.8
C-S	[CH3] + O=[S](=O)C1CNCO1	296.8
C-S	C[S](=O)=O + [CH]1CNCO1	292.7

CS(=O)(=O)C1CNCS1:

bond	radicals formed	bond dissociation enthalpy (kJ/mol)
C-H	[CH2]S(=O)(=O)C1CNCS1 + [H]	435.3
N-H	CS(=O)(=O)C1C[N]CS1 + [H]	393.8
C-H	CS(=O)(=O)C1[CH]NCS1 + [H]	391.4
C-H	CS(=O)(=O)C1CN[CH]S1 + [H]	385.5
C-H	CS(=O)(=O)[C]1CNCS1 + [H]	379.7
C-S	[CH3] + O=[S](=O)C1CNCS1	290.7
C-S	C[S](=O)=O + [CH]1CNCS1	266.8